Geometry and vibrations of CCC[C@@](N)(C#N)[N+](=O)[O-], C5H9N3O2 (computed, gas phase, Å, at the energy minimum)

19
C5H9N3O2
C -1.08 -0.28 0.58
N -0.31 -1.86 2.52
H -3.04 -0.72 0.88
C 1.32 0.22 -0.22
H 1.89 0.66 -2.26
C 2.26 0.09 -1.40
N -2.36 -0.68 0.13
H 2.35 -0.95 -1.71
O -0.50 1.45 2.14
N -1.10 1.19 1.11
C -0.64 -1.13 1.69
H -2.69 -0.06 -0.59
H 3.25 0.46 -1.16
H 1.27 1.27 0.10
H -0.51 0.31 -1.37
O -1.70 1.99 0.41
H -0.03 -1.32 -0.92
C -0.07 -0.29 -0.57
H 1.71 -0.34 0.63

Harmonic vibrations (cm^-1): 54, 77, 83, 134, 164, 204, 247, 264, 299, 339, 374, 387, 449, 500, 573, 635, 741, 761, 795, 839, 863, 928, 937, 1039, 1084, 1124, 1157, 1247, 1277, 1328, 1346, 1380, 1389, 1418, 1424, 1479, 1500, 1511, 1517, 1622, 1671, 2306, 3040, 3044, 3054, 3083, 3108, 3119, 3128, 3524, 3619
Zero-point energy: 396 kJ/mol
Entropy at 298.15 K (vibrations below 60 cm^-1 counted as 60): 428.7 J/(mol K)
Rotational constants (GHz): 1.536, 1.108, 0.935